## Conformers, computed (isolated molecules, atoms numbered as in the SMILES, hydrogens last, ±0.4 kJ/mol)

### C#Cc1coc(C(C)C)n1

| conformer | shape | ΔE (kJ/mol) |
| --- | --- | --- |
| 1 | O5-C6-C7-C8 -62° | 0.00 |
| 2 | O5-C6-C7-C8 -118° | 1.33 |

### C#Cc1coc(CO)n1

| conformer | shape | ΔE (kJ/mol) |
| --- | --- | --- |
| 1 | O5-C6-C7-O8 180°; C6-C7-O8-H14 2°; hydrogen bond O8-H···N9 2.16 Å | 0.00 |
| 2 | O5-C6-C7-O8 -55°; C6-C7-O8-H14 62° | 6.02 |
| 3 | O5-C6-C7-O8 -63°; C6-C7-O8-H14 173° | 10.66 |

### C#Cc1nc(C(=O)O)co1

| conformer | shape | ΔE (kJ/mol) |
| --- | --- | --- |
| 1 | N4-C5-C6-O7 180°; C5-C6-O8-H12 0°; hydrogen bond O8-H···N4 2.14 Å | 0.00 |
| 2 | N4-C5-C6-O7 180°; C5-C6-O8-H12 -180° | 3.34 |
| 3 | N4-C5-C6-O7 0°; C5-C6-O8-H12 180° | 5.26 |

### C#Cc1nc(C(=O)OC)co1

| conformer | shape | ΔE (kJ/mol) |
| --- | --- | --- |
| 1 | N4-C5-C6-O7 -180°; C5-C6-O8-C9 180° | 0.00 |
| 2 | N4-C5-C6-O7 0°; C5-C6-O8-C9 180° | 2.43 |
| 3 | N4-C5-C6-O7 -170°; C5-C6-O8-C9 7° | 31.19 |

### C#Cc1nc(C(C)(C)C)co1

| conformer | shape | ΔE (kJ/mol) |
| --- | --- | --- |
| 1 | N4-C5-C6-C7 -60° | 0.00 |
| 2 | N4-C5-C6-C7 -1° | 9.84 |

### C#Cc1nc(C2CC2)co1

| conformer | shape | ΔE (kJ/mol) |
| --- | --- | --- |
| 1 | N4-C5-C6-C7 163° | 0.00 |
| 2 | N4-C5-C6-C7 -37° | 4.51 |